# Isomers (computed, isolated molecules, 298.15 K)

## C4H7NO (±0.007 eV)

| isomer | ΔH relative to the lowest isomer listed (eV) |
| --- | --- |
| C[N@]1C[C@H]1C=O | 0.000 |
| C[N@]1C[C@@H]1C=O | 0.000 |

## C8H10N2 (±0.02 eV)

| isomer | ΔH relative to the lowest isomer listed (eV) |
| --- | --- |
| N=C(N)Cc1ccccc1 | 0.000 |
| CC(=N)c1ccc(N)cc1 | 0.137 |
| N=CCc1ccc(N)cc1 | 0.434 |
| N[C@H]1N[C@H]1c1ccccc1 | 1.166 |
| C[C@H]1N[C@@H]1c1ccncc1 | 1.262 |
| Nc1ccc(N2CC2)cc1 | 1.376 |
| C/N=N/Cc1ccccc1 | 1.548 |
| C[N@]1C[C@H]1c1ccncc1 | 1.584 |